Computed bonds broken and formed (isolated molecules, 298.15 K, bond dissociation enthalpies in kJ/mol, ±2 kJ/mol):

N#Cc1nccc(O)n1 + N -> Nc1nccc(O)n1 + C#N
Broken: C-C in N#Cc1nccc(O)n1 522.7, N-H in N 448.6
Formed: C-N in Nc1nccc(O)n1 467.1, C-H in C#N 528.3
ΔH = 971.3 - 995.4 = -24.1 kJ/mol

COC(=O)c1csc(CO)n1 + Br -> OCc1nc(Br)cs1 + COC=O
Broken: C-C in COC(=O)c1csc(CO)n1 452.8, Br-H in Br 364.7
Formed: C-Br in OCc1nc(Br)cs1 343.8, C-H in COC=O 415.9
ΔH = 817.5 - 759.7 = 57.8 kJ/mol